Calculated electron affinities of radicals (gas phase, 298.15 K, from a machine-learned potential, ±2 kJ/mol)

radical,anion,electron affinity (kJ/mol)
O=C([CH]Cc1ccccc1)Nc1ccccc1,O=C([CH-]Cc1ccccc1)Nc1ccccc1,191.2
CN(C)c1cscc1C[O],CN(C)c1cscc1C[O-],216.9
CN(C)C1CN=N[N]1,CN(C)C1CN=N[N-]1,221.8
COCOC(=O)[C](O)S(C)(=O)=O,COCOC(=O)[C-](O)S(C)(=O)=O,238.2
O=C(CCc1ccccc1)[N]c1ccccc1,O=C(CCc1ccccc1)[N-]c1ccccc1,263.2
[CH2]S(=O)(=O)C(O)C(=O)OCOC,[CH2-]S(=O)(=O)C(O)C(=O)OCOC,266.2
[CH2]S(=O)(=O)CS(N)(=O)=O,[CH2-]S(=O)(=O)CS(N)(=O)=O,280.7
CS(=O)(=O)[CH]S(N)(=O)=O,CS(=O)(=O)[CH-]S(N)(=O)=O,335.1
CS(=O)(=O)CS([NH])(=O)=O,CS(=O)(=O)CS([NH-])(=O)=O,378.3